Calculated bond dissociation enthalpy by substituent (isolated molecules, 298.15 K, ±2 kJ/mol)

substituent: molecule, product, bond dissociation enthalpy (kJ/mol)
chloro: O=C(CCl)OC[N+](=O)[O-], O=[C]OC[N+](=O)[O-] + [CH2]Cl, 379
trifluoromethyl: O=C(CC(F)(F)F)OC[N+](=O)[O-], O=[C]OC[N+](=O)[O-] + [CH2]C(F)(F)F, 397
H: CC(=O)OC[N+](=O)[O-], [CH3] + O=[C]OC[N+](=O)[O-], 412
benzyl: O=C(CCc1ccccc1)OC[N+](=O)[O-], O=[C]OC[N+](=O)[O-] + [CH2]Cc1ccccc1, 413
carboxymethyl: O=C(O)CCC(=O)OC[N+](=O)[O-], [CH2]CC(=O)O + O=[C]OC[N+](=O)[O-], 413

vinyl: C=CCNC(=O)OCC=C, C=CCNC([O])=O + [CH2]C=C, 308
amino: C=CCOC(=O)NCN, [CH2]C=C + NCNC([O])=O, 310
acetyl: C=CCOC(=O)NCC(C)=O, [CH2]C=C + CC(=O)CNC([O])=O, 310
methoxycarbonyl: C=CCOC(=O)NCC(=O)OC, [CH2]C=C + COC(=O)CNC([O])=O, 311
methylsulfonyl: C=CCOC(=O)NCS(C)(=O)=O, [CH2]C=C + CS(=O)(=O)CNC([O])=O, 320